Calculated conformers (isolated molecules, atoms numbered as in the SMILES, hydrogens last, machine-learned potential, ±0.4 kJ/mol):

**CNNc1nnnn1CO**

conformer: shape | relative energy (kJ/mol)
1: C1-N2-N3-C4 -160°; N2-N3-C4-N5 -127°; N7-N8-C9-O10 104°; N8-C9-O10-H18 63° | 0.00
2: C1-N2-N3-C4 80°; N2-N3-C4-N5 -149°; N7-N8-C9-O10 -129°; N8-C9-O10-H18 -74° | 5.77
3: C1-N2-N3-C4 165°; N2-N3-C4-N5 148°; N7-N8-C9-O10 133°; N8-C9-O10-H18 73° | 9.43
4: C1-N2-N3-C4 -59°; N2-N3-C4-N5 -15°; N7-N8-C9-O10 119°; N8-C9-O10-H18 -70° | 9.67

**C1C[C@H]2CCOC[C@H]2C[C@@H]2NCSC[C@@H]2C1**

conformer: shape; relative energy (kJ/mol)
1: differs in other angles; 0.00
2: differs in other angles; 22.55
3: differs in other angles; 22.97

**C1C[C@H]2CCOC[C@@H]2C[C@H]2NCSC[C@@H]2C1**

conformer: shape | relative energy (kJ/mol)
1: C2 on C3 equatorial; C9 on C8 equatorial; C9 on C10 equatorial; C16 on C15 equatorial | 0.00
2: differs in other angles | 28.03
3: differs in other angles | 29.54

**COc1ccc(CC(=O)OCC(F)(F)F)cc1**

1: C1-O2-C3-C4 -179°; C5-C6-C7-C8 86°; C6-C7-C8-O9 -98°; C7-C8-O10-C11 -174°; C8-O10-C11-C12 177° | 0.00
2: C1-O2-C3-C4 -180°; C5-C6-C7-C8 -89°; C6-C7-C8-O9 -95°; C7-C8-O10-C11 -175°; C8-O10-C11-C12 -177° | 0.05
3: C1-O2-C3-C4 -180°; C5-C6-C7-C8 76°; C6-C7-C8-O9 -91°; C7-C8-O10-C11 -175°; C8-O10-C11-C12 -176° | 0.09
4: C1-O2-C3-C4 -179°; C5-C6-C7-C8 76°; C6-C7-C8-O9 -98°; C7-C8-O10-C11 -175°; C8-O10-C11-C12 174° | 0.17
5: C1-O2-C3-C4 -179°; C5-C6-C7-C8 -101°; C6-C7-C8-O9 -47°; C7-C8-O10-C11 179°; C8-O10-C11-C12 -179° | 3.28

**C#CC/C=C/C=C/C=C/c1ccco1**

1: C2-C3-C4-C5 -121°; C4-C5-C6-C7 -179°; C6-C7-C8-C9 -179°; C8-C9-C10-C11 -179° | 0.00
2: C2-C3-C4-C5 0°; C4-C5-C6-C7 180°; C6-C7-C8-C9 180°; C8-C9-C10-C11 0° | 2.48
3: C2-C3-C4-C5 -123°; C4-C5-C6-C7 -179°; C6-C7-C8-C9 -179°; C8-C9-C10-C11 0° | 5.01
4: C2-C3-C4-C5 1°; C4-C5-C6-C7 -29°; C6-C7-C8-C9 179°; C8-C9-C10-C11 179° | 10.85
5: C2-C3-C4-C5 -1°; C4-C5-C6-C7 179°; C6-C7-C8-C9 -23°; C8-C9-C10-C11 178° | 11.20

**C#CC/C=C/C=C/C=C\c1ccco1**

1: C2-C3-C4-C5 0°; C4-C5-C6-C7 180°; C6-C7-C8-C9 180°; C8-C9-C10-C11 -180° | 0.00
2: C2-C3-C4-C5 122°; C4-C5-C6-C7 179°; C6-C7-C8-C9 179°; C8-C9-C10-C11 -179° | 2.34
3: C2-C3-C4-C5 0°; C4-C5-C6-C7 179°; C6-C7-C8-C9 174°; C8-C9-C10-C11 -24° | 4.34
4: C2-C3-C4-C5 -125°; C4-C5-C6-C7 -180°; C6-C7-C8-C9 -173°; C8-C9-C10-C11 24° | 7.02
5: C2-C3-C4-C5 -123°; C4-C5-C6-C7 -180°; C6-C7-C8-C9 175°; C8-C9-C10-C11 -23° | 7.09